# Reaction energies (computed, isolated molecules, 298.15 K, ±0.7 kcal/mol)

reaction	type	reaction enthalpy (kcal/mol)	Gibbs energy of reaction (kcal/mol)
C=COCc1ccncc1 + O ⇌ CC(O)OCc1ccncc1	addition of water to the C=C bond	-16.9	-5.6
C#CC=CCCN + [H][H] ⇌ C=CC=CCCN	hydrogenation of the C#C bond to C=C	-41.8	-33.0
Cc1cccc2ccc(C(=O)O)cc12 + C ⇌ Cc1ccc2cccc(C)c2c1 + O=CO	exchange of groups with methane	10.2	7.7
COC1COC2c3cn[nH]c3CC12F + O[N+](=O)[O-] ⇌ COC1COC2c3c([N+](=O)[O-])n[nH]c3CC12F + O	nitration of the aromatic ring with nitric acid	-25.4	-24.1